**Computed tautomeric equilibria (isolated molecules, 298.15 K, ±0.018 eV)**

tautomer A: tautomer B | ΔH (A to B) (eV) | ΔG (A to B) (eV) | B at equilibrium (%)
CC(=O)Cc1nn[nH]n1: CC(O)=Cc1nnn[nH]1 | -0.046 | 0.005 | 45
CC(=O)Cc1nn[nH]n1: C=C(O)C=C1N=NNN1 | 1.883 | 1.922 | <1
CC(=O)Cc1nn[nH]n1: CC(O)=Cc1nn[nH]n1 | -0.015 | 0.038 | 19
CC(=O)Cc1nn[nH]n1: C=C(O)Cc1nnn[nH]1 | 0.450 | 0.480 | <1